Calculated positions (Å), relaxed molecules. Atoms in no particular order

atom x y z
H1 -0.554 -3.246 -2.242
C2 0.621 1.230 1.874
H3 -2.059 -3.858 -2.229
H4 -1.979 -1.386 -1.910
C5 1.439 -0.611 0.343
C6 -0.895 -1.611 -0.081
C7 -1.846 -2.146 -1.134
H8 0.055 4.514 1.259
H9 -1.311 -0.734 0.423
H10 -0.730 -2.369 0.689
N11 -1.355 -3.421 -1.650
H12 1.482 1.461 -1.389
C13 1.069 0.827 0.618
C14 0.259 2.553 2.106
C15 0.336 3.486 1.080
H16 -0.083 2.852 3.087
C17 0.779 3.091 -0.179
H18 1.429 -1.178 1.274
H19 0.561 0.506 2.676
H20 -2.818 -2.318 -0.671
C21 0.451 -1.216 -0.637
O22 0.730 -1.331 -1.813
H23 2.430 -0.675 -0.104
H24 0.844 3.813 -0.981
C25 1.142 1.770 -0.408

Bonds of each atom but hydrogen, with their lengths:
C2: C13 1.393, C14 1.391, H19 1.082
C5: C13 1.510, H18 1.090, C21 1.517, H23 1.089
C6: C7 1.516, H9 1.094, H10 1.093, C21 1.509
C7: H4 1.094, C6 1.516, N11 1.460, H20 1.090
N11: H1 1.011, H3 1.011, C7 1.460
C13: C2 1.393, C5 1.510, C25 1.395
C14: C2 1.391, C15 1.389, H16 1.081
C15: H8 1.081, C14 1.389, C17 1.392
C17: C15 1.392, H24 1.081, C25 1.389
C21: C5 1.517, C6 1.509, O22 1.214
O22: C21 1.214
C25: H12 1.083, C13 1.395, C17 1.389

Double bond: C21=O22
Aromatic bonds: C2:C13, C2:C14, C13:C25, C14:C15, C15:C17, C17:C25

SMILES: NCCC(=O)Cc1ccccc1

Atoms in the order of the SMILES: N11, C7, C6, C21, O22, C5, C13, C25, C17, C15, C14, C2

---

atom x y z
H1 0.329 -0.765 2.277
F2 0.631 -2.391 1.127
H3 -1.004 -1.935 2.187
Br4 -2.367 0.295 1.305
H5 -0.142 1.549 -2.085
C6 0.661 1.383 0.530
H7 0.740 -1.352 -1.582
C8 1.149 -0.527 -0.998
C9 0.034 0.296 -0.340
H10 1.303 0.962 1.304
H11 1.282 2.027 -0.092
H12 1.711 0.120 -1.673
H13 -1.263 0.185 -2.077
H14 -1.572 1.588 -1.048
H15 1.838 -0.941 -0.267
H16 -1.342 -1.363 -0.208
C17 -0.792 0.945 -1.451
H18 -0.099 2.001 1.006
C19 -0.235 -1.422 1.617
C20 -0.863 -0.655 0.467

Bonds of each atom but hydrogen, with their lengths:
F2: C19 1.389
Br4: C20 1.966
C6: C9 1.527, H10 1.090, H11 1.090, H18 1.089
C8: H7 1.090, C9 1.534, H12 1.091, H15 1.086
C9: C6 1.527, C8 1.534, C17 1.529, C20 1.536
C17: H5 1.091, C9 1.529, H13 1.091, H14 1.088
C19: H1 1.089, F2 1.389, H3 1.086, C20 1.518
C20: Br4 1.966, C9 1.536, H16 1.089, C19 1.518

SMILES: CC(C)(C)[C@H](Br)CF

Atoms in the order of the SMILES: C8, C9, C6, C17, C20, Br4, C19, F2

---

atom x y z
C1 0.081 -1.137 -0.507
C2 0.386 -2.796 1.306
H3 -1.663 1.595 -1.920
H4 -0.634 0.388 1.498
H5 1.144 0.809 -1.918
H6 2.121 -0.453 -0.317
H7 0.239 -3.582 2.027
C8 1.347 -1.128 0.013
H9 -1.261 -0.844 -2.168
H10 -2.097 1.387 1.185
S11 -0.247 2.115 -0.064
H12 2.446 -2.224 1.589
O13 -0.792 3.427 -0.239
N14 0.240 0.646 -2.360
C15 1.520 -2.078 1.055
H16 -0.769 2.039 2.180
C17 -1.023 1.391 1.344
C18 -0.790 1.155 -1.457
S19 -0.895 -2.324 0.275
O20 1.173 1.929 0.055
C21 -0.526 -0.314 -1.573

Bonds of each atom but hydrogen, with their lengths:
C1: C8 1.369, S19 1.724, C21 1.477
C2: H7 1.077, C15 1.365, S19 1.711
C8: C1 1.369, H6 1.079, C15 1.421
S11: O13 1.431, C17 1.763, C18 1.777, O20 1.437
O13: S11 1.431
N14: H5 1.019, C18 1.461, C21 1.459
C15: C2 1.365, C8 1.421, H12 1.079
C17: H4 1.087, H10 1.086, S11 1.763, H16 1.088
C18: H3 1.082, S11 1.777, N14 1.461, C21 1.497
S19: C1 1.724, C2 1.711
O20: S11 1.437
C21: C1 1.477, H9 1.084, N14 1.459, C18 1.497

Double bonds: S11=O13, S11=O20
Aromatic bonds: C1:C8, C1:S19, C2:C15, C2:S19, C8:C15

SMILES: CS(=O)(=O)[C@H]1N[C@H]1c1cccs1

Atoms in the order of the SMILES: C17, S11, O20, O13, C18, N14, C21, C1, C8, C15, C2, S19